# Isomers of C16H24FNOS2, calculated (isolated molecules, 298.15 K, ±1.3 kJ/mol)

| isomer | relative enthalpy (kJ/mol) |
| --- | --- |
| CS[C@]1(C(C)(C)C)CC[C@H](F)[C@@H](C(=O)Nc2cccs2)C1 | 0 |
| CS[C@]1(C(C)(C)C)CC[C@@H](F)[C@@H](C(=O)Nc2cccs2)C1 | 3 |
| CS[C@]1(C(C)(C)C)CC[C@@H](F)[C@H](C(=O)Nc2cccs2)C1 | 11 |
| CS[C@]1(C(C)(C)C)CC[C@H](F)[C@H](C(=O)Nc2cccs2)C1 | 33 |